# Bond strengths (calculated, isolated molecules, 298.15 K, ±0.6 kcal/mol)

## Sc1nccc(Cc2ccccc2)n1

bond: radicals formed, bond dissociation enthalpy (kcal/mol)
C-H: Sc1nccc([CH]c2ccccc2)n1 + [H], 82.3
C-S: [SH] + [c]1nccc(Cc2ccccc2)n1, 87.1
C-C: Sc1n[c]ccn1 + [CH2]c1ccccc1, 88.0
S-H: [S]c1nccc(Cc2ccccc2)n1 + [H], 89.5
C-C: [CH2]c1ccnc(S)n1 + [c]1ccccc1, 93.0
C-H: Sc1n[c]cc(Cc2ccccc2)n1 + [H], 106.7
C-H: Sc1nccc(Cc2[c]cccc2)n1 + [H], 112.6
C-H: Sc1nccc(Cc2c[c]ccc2)n1 + [H], 112.7
C-H: Sc1nccc(Cc2cc[c]cc2)n1 + [H], 112.9
C-H: Sc1nc[c]c(Cc2ccccc2)n1 + [H], 115.0

## CC(=O)C1CCC(c2cccs2)C1

C-C: C[C]=O + [CH]1CCC(c2cccs2)C1, 80.5
C-H: CC(=O)C1CC[C](c2cccs2)C1 + [H], 81.2
C-C: [CH3] + O=[C]C1CCC(c2cccs2)C1, 84.6
C-H: CC(=O)[C]1CCC(c2cccs2)C1 + [H], 86.8
C-H: CC(=O)C1[CH]CC(c2cccs2)C1 + [H], 96.2
C-H: [CH2]C(=O)C1CCC(c2cccs2)C1 + [H], 96.3
C-H: CC(=O)C1C[CH]C(c2cccs2)C1 + [H], 97.2
C-H: CC(=O)C1[CH]C(c2cccs2)CC1 + [H], 97.4
C-C: CC(=O)C1C[CH]CC1 + [c]1cccs1, 105.7
C-H: CC(=O)C1CCC(c2c[c]cs2)C1 + [H], 115.2
C-H: CC(=O)C1CCC(c2[c]ccs2)C1 + [H], 115.2
C-H: CC(=O)C1CCC(c2cc[c]s2)C1 + [H], 117.4

## O=C1CC(Cc2ccccc2)CCN1C1CC1

C-C: O=C1C[CH]CCN1C1CC1 + [CH2]c1ccccc1, 77.7
C-H: O=C1CC([CH]c2ccccc2)CCN1C1CC1 + [H], 88.9
C-H: O=C1CC(Cc2ccccc2)C[CH]N1C1CC1 + [H], 91.5
C-H: O=C1[CH]C(Cc2ccccc2)CCN1C1CC1 + [H], 94.0
C-H: O=C1C[C](Cc2ccccc2)CCN1C1CC1 + [H], 97.1
C-H: O=C1CC(Cc2ccccc2)[CH]CN1C1CC1 + [H], 100.0
C-N: O=C1CC(Cc2ccccc2)CC[N]1 + [CH]1CC1, 100.9
C-H: O=C1CC(Cc2ccccc2)CCN1[C]1CC1 + [H], 101.9
C-C: [CH2]C1CCN(C2CC2)C(=O)C1 + [c]1ccccc1, 104.1
C-H: O=C1CC(Cc2ccccc2)CCN1C1[CH]C1 + [H], 109.1
C-H: O=C1CC(Cc2[c]cccc2)CCN1C1CC1 + [H], 112.4
C-H: O=C1CC(Cc2c[c]ccc2)CCN1C1CC1 + [H], 112.5
C-H: O=C1CC(Cc2cc[c]cc2)CCN1C1CC1 + [H], 112.9